Conformers, computed (isolated molecules, atoms numbered as in the SMILES, hydrogens last, from a machine-learned potential, ±0.4 kJ/mol)

C#CCC(=O)SC[N+](=O)[O-]:

| conformer | shape | ΔE (kJ/mol) |
| --- | --- | --- |
| 1 | C2-C3-C4-O5 -164°; C3-C4-S6-C7 173°; C4-S6-C7-N8 -82°; S6-C7-N8-O9 -165° | 0.0 |
| 2 | C2-C3-C4-O5 -22°; C3-C4-S6-C7 172°; C4-S6-C7-N8 -85°; S6-C7-N8-O9 -160° | 5.3 |

C#CCC(=O)SCc1ccc(OC)cc1:

| conformer | shape | ΔE (kJ/mol) |
| --- | --- | --- |
| 1 | C2-C3-C4-O5 -104°; C3-C4-S6-C7 -180°; C4-S6-C7-C8 -93°; S6-C7-C8-C9 85°; C10-C11-O12-C13 180° | 0.0 |
| 2 | C2-C3-C4-O5 -92°; C3-C4-S6-C7 -177°; C4-S6-C7-C8 177°; S6-C7-C8-C9 -86°; C10-C11-O12-C13 -180° | 2.3 |
| 3 | C2-C3-C4-O5 -91°; C3-C4-S6-C7 -177°; C4-S6-C7-C8 178°; S6-C7-C8-C9 -87°; C10-C11-O12-C13 0° | 2.4 |
| 4 | C2-C3-C4-O5 -82°; C3-C4-S6-C7 -177°; C4-S6-C7-C8 177°; S6-C7-C8-C9 105°; C10-C11-O12-C13 1° | 2.6 |
| 5 | C2-C3-C4-O5 -1°; C3-C4-S6-C7 -180°; C4-S6-C7-C8 -179°; S6-C7-C8-C9 -91°; C10-C11-O12-C13 0° | 2.9 |

C#CCCC(=O)SC:

| conformer | shape | ΔE (kJ/mol) |
| --- | --- | --- |
| 1 | C2-C3-C4-C5 180°; C3-C4-C5-O6 -1°; C4-C5-S7-C8 180° | 0.0 |
| 2 | C2-C3-C4-C5 175°; C3-C4-C5-O6 -33°; C4-C5-S7-C8 177° | 0.1 |
| 3 | C2-C3-C4-C5 -67°; C3-C4-C5-O6 -48°; C4-C5-S7-C8 178° | 0.9 |
| 4 | C2-C3-C4-C5 61°; C3-C4-C5-O6 -131°; C4-C5-S7-C8 179° | 5.5 |